## Reaction energies, computed (isolated molecules, 298.15 K, ±0.8 kcal/mol)

| reaction | reaction enthalpy (kcal/mol) |
| --- | --- |
| CP(C)C=CC=CCl + Cl = CP(C)CC(Cl)C=CCl | -10.2 |
| CP(C)C=CC=CCl + ClCl = CP(C=CC=CCl)CCl + Cl | -27.2 |
| N#Cc1ccc(CN)[nH]1 + O[N+](=O)[O-] = N#Cc1[nH]c(CN)cc1[N+](=O)[O-] + O | -26.2 |
| N#Cc1ccc(CN)[nH]1 + ClCl = N#Cc1ccc(C(N)Cl)[nH]1 + Cl | -33.0 |
| O=P(O)(O)OP(=O)(O)OCC(F)F + C = CC(F)F + COP(=O)(O)OP(=O)(O)O | 0.3 |
| O=P(O)(O)OP(=O)(O)OCC(F)F + O = O=P(O)(O)OP(=O)(O)O + OCC(F)F | -0.4 |
| Cc1nccn1C(F)C(N)=O + ClCl = Cc1ncc(Cl)n1C(F)C(N)=O + Cl | -25.7 |
| Cc1nccn1C(F)C(N)=O + O[N+](=O)[O-] = Cc1nc([N+](=O)[O-])cn1C(F)C(N)=O + O | -27.7 |
| O=[N+]([O-])c1ccc(C=CC(O)[N+](=O)[O-])cc1 + Cl = O=[N+]([O-])c1ccc(C(Cl)CC(O)[N+](=O)[O-])cc1 | -12.7 |
| O=[N+]([O-])c1ccc(C=CC(O)[N+](=O)[O-])cc1 + ClCl = O=[N+]([O-])c1ccc(C=CC(O)(Cl)[N+](=O)[O-])cc1 + Cl | -28.4 |
| COc1ccc(C=CS(C)(=O)=O)cc1 + C=CC=C = COc1ccc(C2CC=CCC2S(C)(=O)=O)cc1 | -39.1 |
| COc1ccc(C=CS(C)(=O)=O)cc1 + O = COc1ccc(CC(O)S(C)(=O)=O)cc1 | -9.3 |
| CC(F)CCN(C)C + C = CCCN(C)C + CCF | 7.6 |
| CC(F)CCN(C)C + ClCl = CN(C)CCC(F)CCl + Cl | -27.3 |
| Nc1ccc(C2C=CC=C2)cc1 + ClCl = Nc1ccc(C2(Cl)C=CC=C2)cc1 + Cl | -26.9 |
| Nc1ccc(C2C=CC=C2)cc1 + BrBr = Nc1ccc(C2C=CC(Br)C2Br)cc1 | -26.2 |